Conformers (computed, isolated molecules, atoms numbered as in the SMILES, hydrogens last, machine-learned potential, ±0.1 kcal/mol):

C=CCCC(=O)CN

conformer	shape	energy above the lowest (kcal/mol)
1	C1-C2-C3-C4 114°; C2-C3-C4-C5 67°; C3-C4-C5-O6 15°; C4-C5-C7-N8 -174°; C5-C7-N8-H18 62°	0.00
2	C1-C2-C3-C4 -117°; C2-C3-C4-C5 -179°; C3-C4-C5-O6 3°; C4-C5-C7-N8 180°; C5-C7-N8-H18 -57°	0.21
3	C1-C2-C3-C4 -110°; C2-C3-C4-C5 66°; C3-C4-C5-O6 60°; C4-C5-C7-N8 178°; C5-C7-N8-H18 -57°	0.23
4	C1-C2-C3-C4 0°; C2-C3-C4-C5 -179°; C3-C4-C5-O6 8°; C4-C5-C7-N8 -174°; C5-C7-N8-H18 -51°	0.34
5	C1-C2-C3-C4 2°; C2-C3-C4-C5 72°; C3-C4-C5-O6 28°; C4-C5-C7-N8 -175°; C5-C7-N8-H18 -54°	0.60

COC(=O)c1nnc(C(=O)Oc2nnoc2CCO)s1

conformer	shape	energy above the lowest (kcal/mol)
1	C1-O2-C3-O4 0°; O2-C3-C5-N6 2°; N7-C8-C9-O10 -178°; C8-C9-O11-C12 179°; C9-O11-C12-N13 -85°; hydrogen bond O19-H···O10 2.17 Å	0.00
2	C1-O2-C3-O4 0°; O2-C3-C5-N6 -1°; N7-C8-C9-O10 3°; C8-C9-O11-C12 172°; C9-O11-C12-N13 138°	1.44
3	C1-O2-C3-O4 0°; O2-C3-C5-N6 -178°; N7-C8-C9-O10 -177°; C8-C9-O11-C12 177°; C9-O11-C12-N13 -108°	4.15

CSC/N=C\CN

conformer	shape	energy above the lowest (kcal/mol)
1	C1-S2-C3-N4 61°; S2-C3-N4-C5 73°; N4-C5-C6-N7 -111°; C5-C6-N7-H16 -169°	0.00
2	C1-S2-C3-N4 -62°; S2-C3-N4-C5 -77°; N4-C5-C6-N7 -158°; C5-C6-N7-H16 -62°	0.41
3	C1-S2-C3-N4 -67°; S2-C3-N4-C5 106°; N4-C5-C6-N7 139°; C5-C6-N7-H16 -71°	1.39
4	C1-S2-C3-N4 177°; S2-C3-N4-C5 80°; N4-C5-C6-N7 -107°; C5-C6-N7-H16 -56°	1.73